Calculated geometry (isolated molecules, Å, at the energy minimum):

16
C5H8O3
C -0.9506 1.1110 2.0513
O 1.3697 1.6598 2.0120
H 0.4198 -1.1913 1.2078
C 0.4839 0.9222 1.6461
H -1.0909 -1.0804 -2.6957
H 1.8814 -0.3657 0.6704
H -1.3174 0.2124 2.5490
C 0.2119 -0.1438 -0.6209
C 0.8012 -0.2711 0.7618
O -0.4108 0.8003 -1.0340
C -0.0094 -1.1843 -2.6964
H 0.2873 -2.1235 -3.1475
H -1.5559 1.2676 1.1595
H -1.0360 1.9639 2.7163
H 0.4299 -0.3447 -3.2281
O 0.4859 -1.2324 -1.3516

Structure: COC(=O)CC(C)=O

24
C11H10N2O
C 2.5728 -0.8576 1.3065
N 0.0643 -2.4410 -2.1295
H -0.0841 1.9113 1.6904
C -1.4600 0.4664 -0.6802
H 3.3202 -1.6300 1.1919
C 1.4207 0.7474 2.6761
C -1.8391 -1.0126 -1.0314
C 0.8367 0.5192 0.3371
H 1.2726 1.2323 3.6307
C 0.6553 1.1269 1.5814
C 1.8040 -0.4751 0.2104
H -1.8589 0.7455 0.2941
C -0.7713 -1.8126 -1.6358
C 2.3826 -0.2497 2.5408
C -0.0218 0.9298 -0.8318
H -0.0450 2.0177 -0.9184
O -2.7559 1.8629 -2.3523
H 0.3967 0.5448 -1.7629
N -2.7883 -0.4703 -1.9985
H -3.3132 -0.9236 -2.7284
H 1.9542 -0.9563 -0.7465
H 2.9812 -0.5449 3.3907
C -2.4275 0.8449 -1.8141
H -2.2959 -1.5754 -0.2202

Structure: N#C[C@@H]1NC(=O)[C@@H]1Cc1ccccc1

24
C11H10N2O
H -2.7889 -1.8976 -2.5428
H 2.0518 0.9698 1.9330
H -0.4641 -1.6343 -3.3535
C -1.2483 -1.2435 0.4068
C -2.2699 -1.5329 -0.4906
C -0.6892 -1.5215 -2.3025
H 0.7582 1.3578 -0.7965
H -0.8670 2.9545 0.6570
N 2.9566 3.5195 -0.1210
C 1.0025 1.7988 0.1695
C 2.0880 2.7677 0.0109
C -1.9940 -1.6704 -1.8470
C 0.0649 -1.0873 -0.0412
C 0.3316 -1.2321 -1.4028
H 2.1338 -1.0051 0.4890
H 1.3488 -1.1271 -1.7600
H -3.2812 -1.6539 -0.1290
H 1.0579 -1.3027 1.8445
C 1.1950 0.7410 1.3013
C -0.1052 1.3249 1.8837
H -1.4691 -1.1339 1.4604
C 1.1693 -0.7343 0.9199
N -0.1570 2.2861 0.9064
O -0.8247 1.0565 2.8046

Structure: N#C[C@@H]1NC(=O)[C@H]1Cc1ccccc1

24
C8H12N2O2
H -2.0972 1.0371 0.2151
H -1.2855 0.3859 -1.9520
H 0.7149 -1.1129 1.4678
H -1.4312 2.0414 2.2575
H -2.0160 -2.1431 1.6367
H -2.8431 -1.0407 0.5314
C -1.1309 0.9453 0.7218
O -0.8479 2.0866 1.4938
N 2.8258 -1.4058 -0.3619
O 0.5028 0.1363 -3.7614
H 0.9635 0.9918 0.0651
H 2.8471 0.2336 -3.0642
C -0.0432 0.8437 -0.3067
H 2.4704 1.3811 -1.7699
C 0.0403 -0.6239 2.1801
C -0.2758 0.5165 -1.5818
H 0.5367 0.2488 2.5973
N -1.2299 -0.2220 1.5799
H -0.1653 -1.3224 2.9887
H -1.2722 -1.7420 0.0822
C 0.7738 0.3264 -2.5962
C -1.8691 -1.3435 0.9136
C 2.5848 -0.6101 -1.1651
C 2.2471 0.3920 -2.1720

Structure: CN(C)[C@@H](O)/C=C/C(=O)CC#N

21
C8H10N2O
H -2.2645 1.9757 -0.3417
C 1.0418 -1.7425 -2.0080
C -0.2314 1.4925 2.1258
H -0.4293 -2.6419 -0.6986
O -1.1630 0.6126 -2.4342
C -1.1924 1.7744 -0.3440
C 2.0856 -1.6407 -0.9892
C -0.6875 1.6454 1.0193
N 2.8657 -1.5601 -0.1397
N -0.6236 -0.5889 -0.5984
H 1.1013 -0.8814 -2.6717
H 1.2098 -2.6415 -2.5999
H -0.3653 -0.5314 0.3726
C -0.9826 0.5526 -1.2303
H 1.0290 0.4961 3.4859
C 0.3338 1.3333 3.4625
H -1.0903 -1.8647 -2.1465
H 0.8758 2.2304 3.7547
H -0.4490 1.1512 4.1958
H -0.7187 2.6109 -0.8554
C -0.3454 -1.7818 -1.3589

Structure: CC#CCC(=O)NCCC#N

12
C2H6NO2P
C 0.4360 0.8278 0.5216
H 2.0231 -0.4947 1.1512
H -1.8269 -0.1364 0.6929
H 1.0359 1.3909 -0.1936
H 0.4235 1.4142 1.4450
H 0.4049 -1.1145 1.4791
O -2.0341 -0.9285 -1.8061
O -0.1171 -0.0067 -2.2482
H 1.0457 -1.1309 -0.1665
N -1.1123 -0.1668 -1.5526
C 1.0088 -0.5622 0.7604
P -1.2875 0.9079 -0.0833

Structure: CC[P@@H][N+](=O)[O-]